**Acidities, computed (gas phase, 298.15 K, machine-learned potential, ±1.9 kJ/mol)**

C#CCCCC#CC:

ion formed	atom	deprotonation enthalpy (kJ/mol)
[C-]#CCCCC#CC	C	1584

C#CCCCC=C:

ion formed	atom	deprotonation enthalpy (kJ/mol)
[C-]#CCCCC=C	C	1586

C#CCCCCC#C:

ion formed	atom	deprotonation enthalpy (kJ/mol)
[C-]#CCCCCC#C	C	1579

C#CCCCCC(=O)O:

ion formed	atom	deprotonation enthalpy (kJ/mol)
C#CCCCCC(=O)[O-]	O	1435
C#CCCC[CH-]C(=O)O	C	1521
[C-]#CCCCCC(=O)O	C	1578

C#CCCCCC=C:

ion formed	atom	deprotonation enthalpy (kJ/mol)
[C-]#CCCCCC=C	C	1584

C#CCCCCCO:

ion formed	atom	deprotonation enthalpy (kJ/mol)
C#CCCCCC[O-]	O	1553
[C-]#CCCCCCO	C	1578

C#CCCCCl:

ion formed	atom	deprotonation enthalpy (kJ/mol)
[C-]#CCCCCl	C	1570

C#CCCCF:

ion formed	atom	deprotonation enthalpy (kJ/mol)
[C-]#CCCCF	C	1576

C#CCCCN(C)C:

ion formed	atom	deprotonation enthalpy (kJ/mol)
[C-]#CCCCN(C)C	C	1592

C#CCCCOC:

ion formed	atom	deprotonation enthalpy (kJ/mol)
[C-]#CCCCOC	C	1588

C#CCCCS(C)=O:

ion formed	atom	deprotonation enthalpy (kJ/mol)
[C-]#CCCCS(C)=O	C	1552
C#CCCCS([CH2-])=O	C	1556
C#CCC[CH-]S(C)=O	C	1557

C#CCCF:

ion formed	atom	deprotonation enthalpy (kJ/mol)
[C-]#CCCF	C	1569